## Acidities, calculated (gas phase, 298.15 K, from a machine-learned potential, ±0.02 eV)

### NS(=O)(=O)c1nnon1

ion formed: atom; deprotonation enthalpy (eV)
[NH-]S(=O)(=O)c1nnon1: N; 14.092

### Nc1[nH]c(Br)cc1Br

Nc1[n-]c(Br)cc1Br: N; 14.618
[NH-]c1[nH]c(Br)cc1Br: N; 15.344

### Nc1[nH]ccc1S

Nc1[nH]ccc1[S-]: S; 15.064
Nc1[n-]ccc1S: N; 15.158
[NH-]c1[nH]ccc1S: N; 15.666

### Nc1[nH]ncc1Cl

Nc1[n-]ncc1Cl: N; 14.988
[NH-]c1[nH]ncc1Cl: N; 15.333

### Nc1c(CCCc2nnco2)ccc(OCCBr)c1OC(F)(F)F

[NH-]c1c(CCCc2nnco2)ccc(OCCBr)c1OC(F)(F)F: N; 15.262

### Nc1c(Cl)noc1C(Cl)=NO

Nc1c(Cl)noc1C(Cl)=N[O-]: O; 14.440
[NH-]c1c(Cl)noc1C(Cl)=NO: N; 15.103

### Nc1c(F)ncc(OCOC(F)(F)F)c1CCO

[NH-]c1c(F)ncc(OCOC(F)(F)F)c1CCO: N; 14.911

### Nc1c(S)c(NCC2CCNN2)cc2c1OCCCC2

Nc1c([S-])c(NCC2CCNN2)cc2c1OCCCC2: S; 14.366
Nc1c(S)c([N-]CC2CCNN2)cc2c1OCCCC2: N; 15.450
[NH-]c1c(S)c(NCC2CCNN2)cc2c1OCCCC2: N; 15.644
Nc1c(S)c(NCC2CCN[N-]2)cc2c1OCCCC2: N; 16.413
Nc1c(S)c(NCC2CC[N-]N2)cc2c1OCCCC2: N; 16.676